Effects of one substituent, computed (gas phase, 298.15 K, ±0.6 kcal/mol)

Bond dissociation enthalpy

| substituent | molecule | product | bond dissociation enthalpy (kcal/mol) |
| --- | --- | --- | --- |
| phenyl | Brc1cnc(-c2ccccc2)cn1 | Brc1cnc(-c2ccccc2)[c]n1 + [H] | 106.5 |
| amino | Nc1cnc(Br)cn1 | Nc1[c]nc(Br)cn1 + [H] | 106.8 |
| aminomethyl | NCc1cnc(Br)cn1 | NCc1[c]nc(Br)cn1 + [H] | 107.4 |
| vinyl | C=Cc1cnc(Br)cn1 | C=Cc1[c]nc(Br)cn1 + [H] | 107.6 |
| methylthio | CSc1cnc(Br)cn1 | CSc1[c]nc(Br)cn1 + [H] | 108.0 |
| hydroxymethyl | OCc1cnc(Br)cn1 | OCc1[c]nc(Br)cn1 + [H] | 108.0 |
| isopropyl | CC(C)c1cnc(Br)cn1 | CC(C)c1[c]nc(Br)cn1 + [H] | 108.1 |
| H | Brc1cnccn1 | Brc1cnc[c]n1 + [H] | 108.5 |
| hydroxy | Oc1cnc(Br)cn1 | Oc1[c]nc(Br)cn1 + [H] | 109.0 |
| acetoxy | CC(=O)Oc1cnc(Br)cn1 | CC(=O)Oc1[c]nc(Br)cn1 + [H] | 109.1 |
| fluoro | Fc1cnc(Br)cn1 | Fc1[c]nc(Br)cn1 + [H] | 109.4 |
| chloro | Clc1cnc(Br)cn1 | Clc1[c]nc(Br)cn1 + [H] | 109.6 |
| trifluoromethyl | FC(F)(F)c1cnc(Br)cn1 | FC(F)(F)c1[c]nc(Br)cn1 + [H] | 109.7 |
| acetamido | CC(=O)Nc1cnc(Br)cn1 | CC(=O)Nc1[c]nc(Br)cn1 + [H] | 109.8 |
| methoxycarbonyl | COC(=O)c1cnc(Br)cn1 | COC(=O)c1[c]nc(Br)cn1 + [H] | 110.1 |
| formyl | O=Cc1cnc(Br)cn1 | O=Cc1[c]nc(Br)cn1 + [H] | 110.1 |
| nitro | O=[N+]([O-])c1cnc(Br)cn1 | O=[N+]([O-])c1[c]nc(Br)cn1 + [H] | 110.5 |
| carbamoyl | NC(=O)c1cnc(Br)cn1 | NC(=O)c1[c]nc(Br)cn1 + [H] | 110.8 |
| carboxy | O=C(O)c1cnc(Br)cn1 | O=C(O)c1[c]nc(Br)cn1 + [H] | 111.0 |
| methylsulfonyl | CS(=O)(=O)c1cnc(Br)cn1 | CS(=O)(=O)c1[c]nc(Br)cn1 + [H] | 111.1 |

| substituent | molecule | product | bond dissociation enthalpy (kcal/mol) |
| --- | --- | --- | --- |
| 4-aminophenyl | Nc1ccc(CC(CO)C(F)(F)F)cc1 | Nc1ccc([CH]C(CO)C(F)(F)F)cc1 + [H] | 87.5 |
| amino | NCC(CO)C(F)(F)F | N[CH]C(CO)C(F)(F)F + [H] | 93.1 |
| 2-hydroxyethyl | OCCCC(CO)C(F)(F)F | OCC[CH]C(CO)C(F)(F)F + [H] | 97.2 |
| benzyl | OCC(CCc1ccccc1)C(F)(F)F | OCC([CH]Cc1ccccc1)C(F)(F)F + [H] | 99.2 |
| trifluoromethoxy | OCC(COC(F)(F)F)C(F)(F)F | OCC([CH]OC(F)(F)F)C(F)(F)F + [H] | 100.0 |
| H | CC(CO)C(F)(F)F | [CH2]C(CO)C(F)(F)F + [H] | 102.8 |

Deprotonation enthalpy

| substituent | molecule | product | deprotonation enthalpy (kcal/mol) |
| --- | --- | --- | --- |
| carboxy | COC(NC(=O)c1ccccc1)C(=O)O | COC([N-]C(=O)c1ccccc1)C(=O)O | 331.9 |
| methylsulfonyl | COC(NC(=O)c1ccccc1)S(C)(=O)=O | COC([N-]C(=O)c1ccccc1)S(C)(=O)=O | 332.2 |
| acetoxy | COC(NC(=O)c1ccccc1)OC(C)=O | COC([N-]C(=O)c1ccccc1)OC(C)=O | 341.1 |
| hydroxy | COC(O)NC(=O)c1ccccc1 | COC(O)[N-]C(=O)c1ccccc1 | 341.7 |
| hydroxymethyl | COC(CO)NC(=O)c1ccccc1 | COC(CO)[N-]C(=O)c1ccccc1 | 342.0 |
| formyl | COC(C=O)NC(=O)c1ccccc1 | COC(C=O)[N-]C(=O)c1ccccc1 | 342.2 |
| acetamido | COC(NC(C)=O)NC(=O)c1ccccc1 | COC([N-]C(=O)c1ccccc1)NC(C)=O | 342.4 |
| methylthio | COC(NC(=O)c1ccccc1)SC | COC([N-]C(=O)c1ccccc1)SC | 342.9 |
| acetyl | COC(NC(=O)c1ccccc1)C(C)=O | COC([N-]C(=O)c1ccccc1)C(C)=O | 343.5 |
| fluoro | COC(F)NC(=O)c1ccccc1 | COC(F)[N-]C(=O)c1ccccc1 | 343.9 |
| ethynyl | C#CC(NC(=O)c1ccccc1)OC | C#CC([N-]C(=O)c1ccccc1)OC | 344.9 |
| phenyl | COC(NC(=O)c1ccccc1)c1ccccc1 | COC([N-]C(=O)c1ccccc1)c1ccccc1 | 345.3 |
| methoxycarbonyl | COC(=O)C(NC(=O)c1ccccc1)OC | COC(=O)C([N-]C(=O)c1ccccc1)OC | 345.4 |
| methoxy | COC(NC(=O)c1ccccc1)OC | COC([N-]C(=O)c1ccccc1)OC | 346.4 |
| dimethylamino | COC(NC(=O)c1ccccc1)N(C)C | COC([N-]C(=O)c1ccccc1)N(C)C | 347.0 |
| tert-butyl | COC(NC(=O)c1ccccc1)C(C)(C)C | COC([N-]C(=O)c1ccccc1)C(C)(C)C | 347.3 |
| aminomethyl | COC(CN)NC(=O)c1ccccc1 | COC(CN)[N-]C(=O)c1ccccc1 | 347.5 |
| vinyl | C=CC(NC(=O)c1ccccc1)OC | C=CC([N-]C(=O)c1ccccc1)OC | 347.7 |
| methyl | COC(C)NC(=O)c1ccccc1 | COC(C)[N-]C(=O)c1ccccc1 | 348.6 |
| H | COCNC(=O)c1ccccc1 | COC[N-]C(=O)c1ccccc1 | 349.5 |